**Tautomeric equilibria (computed, isolated molecules, 298.15 K, from a machine-learned potential, ±0.017 eV)**

tautomer A: tautomer B, ΔH (A to B) (eV), ΔG (A to B) (eV)
CC(=O)C=CC=CN: CC(=O)CC=CC=N, 0.166, 0.146
CC(=O)C=CC=CN: C=C(O)CC=CC=N, 0.665, 0.677
CC(=O)C=CC=CN: C=C(O)C=CCC=N, 0.696, 0.701
CC(=O)C=CC=CN: C=C(O)C=CC=CN, 0.494, 0.515
CC(=O)NC=CC=CN: C=C(O)N=CCCC=N, 1.130, 1.133
CC(=O)NC=CC=CN: C=C(O)NC=CC=CN, 1.057, 1.087
CC(=O)NC=CC=CN: CC(=O)N=CCCC=N, 0.482, 0.451
CC(=O)NC=CC=CN: CC(=O)NC=CCC=N, 0.082, 0.079